Tautomeric equilibria (computed, isolated molecules, 298.15 K, from a machine-learned potential, ±0.4 kcal/mol):

{"tautomer_a": "O=[N+]([O-])c1cc(CF)n[nH]1", "tautomer_b": "[O-][N+](O)=C1C=C(CF)N=N1", "delta_h_a_to_b_kcal_per_mol": 24.2, "delta_g_a_to_b_kcal_per_mol": 24.4, "b_at_equilibrium": "<1"}
{"tautomer_a": "O=[N+]([O-])c1cc(CF)n[nH]1", "tautomer_b": "O=[N+]([O-])c1cc(CF)[nH]n1", "delta_h_a_to_b_kcal_per_mol": 0.3, "delta_g_a_to_b_kcal_per_mol": 0.2, "b_at_equilibrium": 41}
{"tautomer_a": "O=[N+]([O-])c1cc(CF)n[nH]1", "tautomer_b": "O=[N+]([O-])C1C=C(CF)N=N1", "delta_h_a_to_b_kcal_per_mol": 29.5, "delta_g_a_to_b_kcal_per_mol": 29.1, "b_at_equilibrium": "<1"}
{"tautomer_a": "O=[N+]([O-])c1cc[nH]n1", "tautomer_b": "O=[N+]([O-])c1ccn[nH]1", "delta_h_a_to_b_kcal_per_mol": 0.0, "delta_g_a_to_b_kcal_per_mol": 0.2, "b_at_equilibrium": 42}
{"tautomer_a": "O=[N+]([O-])c1cc[nH]n1", "tautomer_b": "O=[N+]([O-])C1C=CN=N1", "delta_h_a_to_b_kcal_per_mol": 30.8, "delta_g_a_to_b_kcal_per_mol": 30.4, "b_at_equilibrium": "<1"}
{"tautomer_a": "O=[N+]([O-])c1cc[nH]n1", "tautomer_b": "[O-][N+](O)=C1C=CN=N1", "delta_h_a_to_b_kcal_per_mol": 25.3, "delta_g_a_to_b_kcal_per_mol": 25.7, "b_at_equilibrium": "<1"}
{"tautomer_a": "O=[N+]([O-])c1ccn[nH]1", "tautomer_b": "[O-][N+](O)=C1C=CN=N1", "delta_h_a_to_b_kcal_per_mol": 25.3, "delta_g_a_to_b_kcal_per_mol": 25.5, "b_at_equilibrium": "<1"}
{"tautomer_a": "O=[N+]([O-])c1ccn[nH]1", "tautomer_b": "O=[N+]([O-])c1cc[nH]n1", "delta_h_a_to_b_kcal_per_mol": 0.0, "delta_g_a_to_b_kcal_per_mol": -0.2, "b_at_equilibrium": 58}
{"tautomer_a": "O=[N+]([O-])c1ccn[nH]1", "tautomer_b": "O=[N+]([O-])C1C=CN=N1", "delta_h_a_to_b_kcal_per_mol": 30.8, "delta_g_a_to_b_kcal_per_mol": 30.2, "b_at_equilibrium": "<1"}
{"tautomer_a": "OB(O)c1cc(Br)n[nH]1", "tautomer_b": "OB(O)c1cc(Br)[nH]n1", "delta_h_a_to_b_kcal_per_mol": 1.0, "delta_g_a_to_b_kcal_per_mol": 1.1, "b_at_equilibrium": 13}
{"tautomer_a": "OB(O)c1cc(C2CO2)[nH]n1", "tautomer_b": "OB(O)c1cc(C2CO2)n[nH]1", "delta_h_a_to_b_kcal_per_mol": -0.2, "delta_g_a_to_b_kcal_per_mol": -0.4, "b_at_equilibrium": 67}
{"tautomer_a": "OB(O)c1cc(O)n[nH]1", "tautomer_b": "O=C1CC(B(O)O)=NN1", "delta_h_a_to_b_kcal_per_mol": 1.7, "delta_g_a_to_b_kcal_per_mol": 1.4, "b_at_equilibrium": 8}
{"tautomer_a": "OB(O)c1cc(O)n[nH]1", "tautomer_b": "OB(O)c1cc(O)[nH]n1", "delta_h_a_to_b_kcal_per_mol": 3.5, "delta_g_a_to_b_kcal_per_mol": 3.5, "b_at_equilibrium": "<1"}
{"tautomer_a": "OB(O)c1cc(O)n[nH]1", "tautomer_b": "OB(O)C1=NN=C(O)C1", "delta_h_a_to_b_kcal_per_mol": 15.1, "delta_g_a_to_b_kcal_per_mol": 15.2, "b_at_equilibrium": "<1"}
{"tautomer_a": "OB(O)c1cc(O)n[nH]1", "tautomer_b": "O=c1cc(B(O)O)[nH][nH]1", "delta_h_a_to_b_kcal_per_mol": 9.1, "delta_g_a_to_b_kcal_per_mol": 9.2, "b_at_equilibrium": "<1"}